**Conformers of C#C/C(F)=C\[C@@H](O[C@@H]1CNCc2onnc21)c1nnnn1C(=O)O, calculated (gas phase, atoms numbered as in the SMILES, hydrogens last, ±0.1 kcal/mol)**

{"conformer": "1", "shape": "C3-C5-C6-O7 128°; C5-C6-O7-C8 -93°; C6-O7-C8-C9 -165°; C5-C6-C17-N18 -12°; N20-N21-C22-O23 176°; hydrogen bond O24-H···N20 2.02 Å", "relative_energy_kcal_per_mol": 0.00}
{"conformer": "2", "shape": "C3-C5-C6-O7 113°; C5-C6-O7-C8 -155°; C6-O7-C8-C9 -177°; C5-C6-C17-N18 121°; N20-N21-C22-O23 -177°; hydrogen bond O24-H···N20 1.99 Å", "relative_energy_kcal_per_mol": 0.60}
{"conformer": "3", "shape": "C3-C5-C6-O7 142°; C5-C6-O7-C8 -91°; C6-O7-C8-C9 173°; C5-C6-C17-N18 117°; N20-N21-C22-O23 -177°; hydrogen bond O24-H···N20 1.99 Å", "relative_energy_kcal_per_mol": 1.26}
{"conformer": "4", "shape": "C3-C5-C6-O7 91°; C5-C6-O7-C8 62°; C6-O7-C8-C9 -135°; C5-C6-C17-N18 -29°; N20-N21-C22-O23 176°; hydrogen bond O24-H···N20 2.03 Å", "relative_energy_kcal_per_mol": 1.63}
{"conformer": "5", "shape": "C3-C5-C6-O7 125°; C5-C6-O7-C8 -93°; C6-O7-C8-C9 -158°; C5-C6-C17-N18 -9°; N20-N21-C22-O23 176°; hydrogen bond O24-H···N20 2.02 Å", "relative_energy_kcal_per_mol": 2.51}